Electron affinities of radicals, calculated (gas phase, 298.15 K, machine-learned potential, ±0.5 kcal/mol):

radical,anion,electron affinity (kcal/mol)
CC=CO[CH]C#N,CC=CO[CH-]C#N,34.8
CC(=O)COC=C[CH]C(=O)O,CC(=O)COC=C[CH-]C(=O)O,44.3
[CH2]C(=O)NC=COCc1ccncc1,[CH2-]C(=O)NC=COCc1ccncc1,45.6
[CH2]C(=O)NC=COC[N+](=O)[O-],[CH2-]C(=O)NC=COC[N+](=O)[O-],46.1
[CH2]C(=O)OC=COCCC,[CH2-]C(=O)OC=COCCC,48.7
[CH2]C(=O)NCOC=Cc1cccs1,[CH2-]C(=O)NCOC=Cc1cccs1,48.9
[CH2]C(=O)OCOC=CP(C)C,[CH2-]C(=O)OCOC=CP(C)C,51.7
CC(=O)[CH]OC=CCC(=O)O,CC(=O)[CH-]OC=CCC(=O)O,57.3
CC(=O)[N]C=COCc1ccncc1,CC(=O)[N-]C=COCc1ccncc1,57.7
CC(=O)[N]C=COC[N+](=O)[O-],CC(=O)[N-]C=COC[N+](=O)[O-],61.3
[CH2]C(=O)COC=CCC(=O)O,[CH2-]C(=O)COC=CCC(=O)O,64.5
CC(=O)[N]COC=Cc1cccs1,CC(=O)[N-]COC=Cc1cccs1,76.8
CC(=O)COC=CCC([O])=O,CC(=O)COC=CCC(=O)[O-],86.0